# Calculated enthalpies of isomers of C14H20N2O (gas phase, 298.15 K, machine-learned potential, ±1.1 kJ/mol)

isomer: relative enthalpy (kJ/mol)
C#C[C@@H]1CC[C@@H]2N[C@@H](C=O)N[C@@]23CCCC[C@H]13: 0.0
C#C[C@@H]1CC[C@@H]2N[C@@H](C=O)N[C@@]23CCCC[C@@H]13: 6.4
C#C[C@@H]1CC[C@@H]2N[C@H](C=O)N[C@@]23CCCC[C@@H]13: 11.6
C#C[C@@H]1CC[C@@H]2N[C@@H](C=O)N[C@]23CCCC[C@@H]13: 78.5